Calculated conformers (gas phase, atoms numbered as in the SMILES, hydrogens last, ±0.4 kJ/mol)

FC(F)(F)O[C@H]1CCCc2nncnc21:

| conformer | shape | ΔE (kJ/mol) |
| --- | --- | --- |
| 1 | F1-C2-O5-C6 64°; C2-O5-C6-C7 105° | 0.00 |
| 2 | F1-C2-O5-C6 78°; C2-O5-C6-C7 168° | 4.05 |
| 3 | F1-C2-O5-C6 -40°; C2-O5-C6-C7 -52° | 10.66 |
| 4 | F1-C2-O5-C6 117°; C2-O5-C6-C7 149° | 11.81 |
| 5 | F1-C2-O5-C6 -48°; C2-O5-C6-C7 -59° | 15.35 |

FC(F)(F)O[C@H]1CCN[C@H](/N=N/c2ccn[nH]2)C1:

| conformer | shape | ΔE (kJ/mol) |
| --- | --- | --- |
| 1 | F1-C2-O5-C6 177°; C2-O5-C6-C7 138°; N9-C10-N11-N12 128°; N11-N12-C13-C14 -180°; O5 on C6 equatorial; N11 on C10 axial | 0.00 |
| 2 | F1-C2-O5-C6 -177°; C2-O5-C6-C7 106°; N9-C10-N11-N12 18°; N11-N12-C13-C14 179°; O5 on C6 equatorial; N11 on C10 axial | 0.21 |
| 3 | F1-C2-O5-C6 -64°; C2-O5-C6-C7 134°; N9-C10-N11-N12 124°; N11-N12-C13-C14 0°; O5 on C6 equatorial; N11 on C10 axial | 2.30 |
| 4 | F1-C2-O5-C6 -57°; C2-O5-C6-C7 105°; N9-C10-N11-N12 124°; N11-N12-C13-C14 -1°; O5 on C6 equatorial; N11 on C10 axial | 2.33 |
| 5 | F1-C2-O5-C6 -58°; C2-O5-C6-C7 110°; N9-C10-N11-N12 118°; N11-N12-C13-C14 -2°; O5 on C6 equatorial; N11 on C10 axial | 2.47 |

FC(F)(F)O[C@H]1CCN[C@@H](/N=N/c2ccn[nH]2)C1:

| conformer | shape | ΔE (kJ/mol) |
| --- | --- | --- |
| 1 | F1-C2-O5-C6 -177°; C2-O5-C6-C7 105°; N9-C10-N11-N12 -139°; N11-N12-C13-C14 180°; O5 on C6 equatorial; N11 on C10 equatorial | 0.00 |
| 2 | F1-C2-O5-C6 -63°; C2-O5-C6-C7 134°; N9-C10-N11-N12 -144°; N11-N12-C13-C14 179°; O5 on C6 equatorial; N11 on C10 equatorial | 0.04 |
| 3 | F1-C2-O5-C6 -73°; C2-O5-C6-C7 75°; N9-C10-N11-N12 -140°; N11-N12-C13-C14 -180°; O5 on C6 equatorial; N11 on C10 equatorial | 2.71 |
| 4 | F1-C2-O5-C6 58°; C2-O5-C6-C7 132°; N9-C10-N11-N12 -140°; N11-N12-C13-C14 0°; O5 on C6 equatorial; N11 on C10 equatorial | 3.19 |

FC(F)(F)O[C@H]1CCN[C@H](Sc2ccn[nH]2)C1:

| conformer | shape | ΔE (kJ/mol) |
| --- | --- | --- |
| 1 | F1-C2-O5-C6 57°; C2-O5-C6-C7 134°; N9-C10-S11-C12 -69°; C10-S11-C12-C13 -134°; O5 on C6 axial; S11 on C10 equatorial; hydrogen bond N16-H···N9 2.26 Å | 0.00 |
| 2 | F1-C2-O5-C6 -57°; C2-O5-C6-C7 105°; N9-C10-S11-C12 51°; C10-S11-C12-C13 77°; O5 on C6 equatorial; S11 on C10 axial | 2.46 |
| 3 | F1-C2-O5-C6 55°; C2-O5-C6-C7 133°; N9-C10-S11-C12 172°; C10-S11-C12-C13 -83°; O5 on C6 equatorial; S11 on C10 axial | 5.89 |
| 4 | F1-C2-O5-C6 45°; C2-O5-C6-C7 72°; N9-C10-S11-C12 -55°; C10-S11-C12-C13 -91°; O5 on C6 axial; S11 on C10 equatorial | 16.48 |
| 5 | F1-C2-O5-C6 -177°; C2-O5-C6-C7 102°; N9-C10-S11-C12 66°; C10-S11-C12-C13 131°; hydrogen bond N16-H···N9 2.26 Å | 22.61 |

FC(F)(F)O[C@H]1CCNC1:

| conformer | shape | ΔE (kJ/mol) |
| --- | --- | --- |
| 1 | F1-C2-O5-C6 -64°; C2-O5-C6-C7 158° | 0.00 |
| 2 | F1-C2-O5-C6 55°; C2-O5-C6-C7 150° | 1.31 |
| 3 | F1-C2-O5-C6 -39°; C2-O5-C6-C7 -45° | 13.61 |
| 4 | F1-C2-O5-C6 -39°; C2-O5-C6-C7 -32° | 15.01 |
| 5 | F1-C2-O5-C6 80°; C2-O5-C6-C7 -45° | 18.28 |

FC(F)(F)O[C@H]1CCN[C@H]2CCCC[C@@H]21:

| conformer | shape | ΔE (kJ/mol) |
| --- | --- | --- |
| 1 | F1-C2-O5-C6 -177°; C2-O5-C6-C7 106°; O5 on C6 equatorial; C11 on C10 equatorial; C14 on C15 equatorial; N9 on C10 equatorial; C6 on C15 equatorial | 0.00 |
| 2 | F1-C2-O5-C6 165°; C2-O5-C6-C7 72°; O5 on C6 equatorial; C11 on C10 equatorial; C14 on C15 equatorial; N9 on C10 equatorial; C6 on C15 equatorial | 3.89 |
| 3 | F1-C2-O5-C6 75°; C2-O5-C6-C7 -44°; O5 on C6 equatorial; C11 on C10 equatorial; C14 on C15 equatorial; N9 on C10 equatorial; C6 on C15 equatorial | 12.51 |
| 4 | F1-C2-O5-C6 -58°; C2-O5-C6-C7 100° | 27.09 |
| 5 | F1-C2-O5-C6 165°; C2-O5-C6-C7 68° | 30.45 |